## Calculated deprotonation enthalpies of NCc1csc(N)n1 (isolated molecules, 298.15 K, machine-learned potential, ±0.5 kcal/mol)

| ion formed | atom | deprotonation enthalpy (kcal/mol) |
| --- | --- | --- |
| [NH-]c1nc(CN)cs1 | N | 351.0 |
| [NH-]Cc1csc(N)n1 | N | 394.7 |